# Proton affinities (calculated, gas phase, 298.15 K, from a machine-learned potential, ±0.03 eV)

## COC1CCCC2CNCC21C(C)(C)C

{"ion_formed": "COC1CCCC2C[NH2+]CC21C(C)(C)C", "atom": "N", "proton_affinity_ev": 10.491}
{"ion_formed": "C[OH+]C1CCCC2CNCC21C(C)(C)C", "atom": "O", "proton_affinity_ev": 8.861}

## CSc1ccc(C=O)s1

{"ion_formed": "CSc1ccc(C=[OH+])s1", "atom": "O", "proton_affinity_ev": 9.299}
{"ion_formed": "C[SH+]c1ccc(C=O)s1", "atom": "S", "proton_affinity_ev": 8.329}

## CC(=O)NCC=Cc1cccc(C(N)=O)c1

{"ion_formed": "CC(=O)NCC=Cc1cccc(C(N)=[OH+])c1", "atom": "O", "proton_affinity_ev": 10.034}
{"ion_formed": "CC(=[OH+])NCC=Cc1cccc(C(N)=O)c1", "atom": "O", "proton_affinity_ev": 10.016}